## Calculated conformers (isolated molecules, atoms numbered as in the SMILES, hydrogens last, ±0.1 kcal/mol)

### O=C(Nc1ccc2cccnc2c1)C1CCSCC1

conformer: shape, relative energy (kcal/mol)
- 1: O1-C2-N3-C4 0°; C2-N3-C4-C5 0°; O1-C2-C14-C15 116°; C2 on C14 equatorial, 0.00
- 2: O1-C2-N3-C4 -3°; C2-N3-C4-C5 -169°; O1-C2-C14-C15 -30°; C2 on C14 equatorial, 0.21
- 3: O1-C2-N3-C4 0°; C2-N3-C4-C5 180°; O1-C2-C14-C15 117°; C2 on C14 equatorial, 0.62
- 4: O1-C2-N3-C4 -174°; C2-N3-C4-C5 120°; O1-C2-C14-C15 -20°; C2 on C14 equatorial, 2.34
- 5: O1-C2-N3-C4 180°; C2-N3-C4-C5 -54°; O1-C2-C14-C15 -68°; C2 on C14 equatorial, 2.45

### O=C(Nc1ccc2cccnc2c1)[C@@H]1SC[C@@H]2SCCC[C@@H]21

- 1: O1-C2-N3-C4 -2°; C2-N3-C4-C5 6°; O1-C2-C14-S15 -165°; C16 on C17 axial; C14 on C22 equatorial, 0.00
- 2: O1-C2-N3-C4 -3°; C2-N3-C4-C5 2°; O1-C2-C14-S15 -164°; C16 on C17 axial; C14 on C22 equatorial, 0.02
- 3: O1-C2-N3-C4 4°; C2-N3-C4-C5 -14°; O1-C2-C14-S15 19°; C16 on C17 axial; C14 on C22 equatorial, 4.68
- 4: O1-C2-N3-C4 2°; C2-N3-C4-C5 -174°; O1-C2-C14-S15 32°; C16 on C17 axial; C14 on C22 equatorial, 5.37

### O=C(Nc1ccc2cccnc2c1)[C@@H]1SC[C@@H]2SCCC[C@H]21

- 1: O1-C2-N3-C4 0°; C2-N3-C4-C5 -8°; O1-C2-C14-S15 -159°; C16 on C17 equatorial; C14 on C22 equatorial, 0.00
- 2: O1-C2-N3-C4 -2°; C2-N3-C4-C5 4°; O1-C2-C14-S15 -157°; C16 on C17 equatorial; C14 on C22 equatorial, 0.00
- 3: O1-C2-N3-C4 -5°; C2-N3-C4-C5 14°; O1-C2-C14-S15 111°; C16 on C17 equatorial; C14 on C22 equatorial, 2.56
- 4: O1-C2-N3-C4 -3°; C2-N3-C4-C5 -175°; O1-C2-C14-S15 111°; C16 on C17 equatorial; C14 on C22 equatorial, 2.99
- 5: O1-C2-N3-C4 -3°; C2-N3-C4-C5 178°; O1-C2-C14-S15 102°; C16 on C17 equatorial; C14 on C22 equatorial, 3.04

### O=C(Nc1ccc2cccnc2c1)[C@@H]1SC[C@H]2SCCC[C@@H]21

- 1: O1-C2-N3-C4 1°; C2-N3-C4-C5 -15°; O1-C2-C14-S15 -156°; C16 on C17 equatorial; C14 on C22 equatorial, 0.00
- 2: O1-C2-N3-C4 0°; C2-N3-C4-C5 170°; O1-C2-C14-S15 -158°; C16 on C17 equatorial; C14 on C22 equatorial, 0.38
- 3: O1-C2-N3-C4 -1°; C2-N3-C4-C5 -8°; O1-C2-C14-S15 79°; C16 on C17 equatorial; C14 on C22 equatorial, 2.33
- 4: O1-C2-N3-C4 2°; C2-N3-C4-C5 -15°; O1-C2-C14-S15 66°; C16 on C17 equatorial; C14 on C22 equatorial, 2.52
- 5: O1-C2-N3-C4 -2°; C2-N3-C4-C5 176°; O1-C2-C14-S15 79°; C16 on C17 equatorial; C14 on C22 equatorial, 2.88

### O=C(Nc1ccc2cccnc2c1)[C@@H]1SC[C@H]2SCCC[C@H]21

- 1: O1-C2-N3-C4 -1°; C2-N3-C4-C5 179°; O1-C2-C14-S15 -177°; C16 on C17 axial; C14 on C22 equatorial, 0.00
- 2: O1-C2-N3-C4 2°; C2-N3-C4-C5 -180°; O1-C2-C14-S15 -176°; C16 on C17 axial; C14 on C22 equatorial, 0.02
- 3: O1-C2-N3-C4 0°; C2-N3-C4-C5 -10°; O1-C2-C14-S15 -158°; C16 on C17 equatorial; C14 on C22 axial, 0.36
- 4: O1-C2-N3-C4 -5°; C2-N3-C4-C5 -172°; O1-C2-C14-S15 116°; C16 on C17 axial; C14 on C22 equatorial, 2.28
- 5: O1-C2-N3-C4 -5°; C2-N3-C4-C5 18°; O1-C2-C14-S15 110°; C16 on C17 equatorial; C14 on C22 axial, 2.57

### O=C(Nc1ccc2ccncc2c1)N[C@@H]1CCCCN1

- 1: O1-C2-N3-C4 2°; C2-N3-C4-C5 -10°; O1-C2-N14-C15 154°; C2-N14-C15-C16 -163°; N14 on C15 equatorial; hydrogen bond N3-H···N20 1.99 Å, 0.00
- 2: O1-C2-N3-C4 -1°; C2-N3-C4-C5 170°; O1-C2-N14-C15 9°; C2-N14-C15-C16 -75°; N14 on C15 equatorial, 4.24
- 3: O1-C2-N3-C4 3°; C2-N3-C4-C5 -171°; O1-C2-N14-C15 -8°; C2-N14-C15-C16 71°; N14 on C15 equatorial; hydrogen bond N20-H···O1 2.27 Å, 4.44
- 4: O1-C2-N3-C4 1°; C2-N3-C4-C5 -17°; O1-C2-N14-C15 11°; C2-N14-C15-C16 -74°; N14 on C15 equatorial, 4.61
- 5: O1-C2-N3-C4 -1°; C2-N3-C4-C5 179°; O1-C2-N14-C15 12°; C2-N14-C15-C16 -75°; N14 on C15 axial, 4.92